Reaction thermochemistry, calculated (isolated molecules, 298.15 K, machine-learned potential, ±0.03 eV)

| reaction | ΔH (eV) |
| --- | --- |
| CS(=O)CB[Si](C)(C)C + O ⇌ CSCB[Si](C)(C)C + OO | 2.334 |